**Electron affinities of radicals, computed (gas phase, 298.15 K, machine-learned potential, ±0.5 kcal/mol)**

| radical | anion | electron affinity (kcal/mol) |
| --- | --- | --- |
| [CH2]S(=O)(=O)OCC(=C)C | C=C(C)COS([CH2-])(=O)=O | 57.3 |
| [CH2]S(=O)(=O)OCC=C | C=CCOS([CH2-])(=O)=O | 57.7 |
| C#CCOS([CH2])(=O)=O | C#CCOS([CH2-])(=O)=O | 60.9 |
| [C]#CCOS(C)(=O)=O | [C-]#CCOS(C)(=O)=O | 82.4 |